Reaction energies (computed, gas phase, 298.15 K, ±3 kJ/mol)

reaction: ΔH (kJ/mol)
- NC1CC(F)CCC1=O + ClCl (chlorine) ⇌ NC1CC(F)(Cl)CCC1=O + Cl (hydrogen chloride): -133
- NC1CC(F)CCC1=O + CO (methanol) ⇌ COC1(O)CCC(F)CC1N: -59
- NC1CC(O)CCC1=O ⇌ NC1C=CCCC1=O + O (water): 47
- NC1CC(O)CCC1=O + ClCl (chlorine) ⇌ NC1CC(O)CC(Cl)C1=O + Cl (hydrogen chloride): -115